## Computed tautomers (isolated molecules, 298.15 K, machine-learned potential, ±0.7 kcal/mol)

| tautomer A | tautomer B | ΔH (A to B) (kcal/mol) | ΔG (A to B) (kcal/mol) |
| --- | --- | --- | --- |
| C=CC1C(O)=NC1Cl | C=CC1C(=O)NC1Cl | -15.8 | -16.1 |
| C=CC1=C(O)NC1Cl | C=CC1C(=O)NC1Cl | -25.4 | -25.5 |
| NC(=O)c1nc(F)c(=CCO)c(=CO)n1 | NC(=O)c1nc(F)c(CCO)c(C=O)n1 | -21.1 | -21.4 |
| NC(=O)C1=NC(C=O)C(=CCO)C(F)=N1 | NC(=O)c1nc(F)c(CCO)c(C=O)n1 | -27.5 | -27.2 |
| N=C(O)c1nc(F)c(=CCO)c(=CO)n1 | NC(=O)c1nc(F)c(CCO)c(C=O)n1 | -36.3 | -36.4 |
| N=C(O)C1=NC(C=O)C(=CCO)C(F)=N1 | NC(=O)c1nc(F)c(CCO)c(C=O)n1 | -38.3 | -38.6 |